**Calculated conformers of C=CC/N=C(/CF)OC (isolated molecules, atoms numbered as in the SMILES, hydrogens last, ±0.4 kJ/mol)**

conformer: shape | relative energy (kJ/mol)
- 1: C1-C2-C3-N4 -1°; C2-C3-N4-C5 177°; N4-C5-C6-F7 -122°; N4-C5-O8-C9 -178° | 0.0
- 2: C1-C2-C3-N4 -128°; C2-C3-N4-C5 172°; N4-C5-C6-F7 -122°; N4-C5-O8-C9 179° | 1.4
- 3: C1-C2-C3-N4 5°; C2-C3-N4-C5 -90°; N4-C5-C6-F7 -118°; N4-C5-O8-C9 -171° | 1.5